**Computed electron affinities of radicals (isolated molecules, 298.15 K, ±2 kJ/mol)**

radical: anion, electron affinity (kJ/mol)
CC(CN)C[CH]C(=O)O: CC(CN)C[CH-]C(=O)O, 172
CC(CN)CCC([O])=O: CC(CN)CCC(=O)[O-], 334